## Electron affinities of radicals, calculated (gas phase, 298.15 K, from a machine-learned potential, ±0.018 eV)

{"radical": "N#C[CH]CP", "anion": "N#C[CH-]CP", "electron_affinity_ev": 1.587}
{"radical": "N#C[CH]CPCCl", "anion": "N#C[CH-]CPCCl", "electron_affinity_ev": 1.827}